## Calculated tautomers (gas phase, 298.15 K, from a machine-learned potential, ±0.5 kcal/mol)

{"tautomer_a": "O=C(O)C1CCCC1c1ccccc1", "tautomer_b": "OC(O)=C1CCCC1c1ccccc1", "delta_h_a_to_b_kcal_per_mol": 21.8, "delta_g_a_to_b_kcal_per_mol": 21.7}
{"tautomer_a": "O=C(OO)C1CCCC1c1ccccc1", "tautomer_b": "OOC(O)=C1CCCC1c1ccccc1", "delta_h_a_to_b_kcal_per_mol": 22.5, "delta_g_a_to_b_kcal_per_mol": 22.2}
{"tautomer_a": "O=CC1CCCC1Br", "tautomer_b": "OC=C1CCCC1Br", "delta_h_a_to_b_kcal_per_mol": 5.0, "delta_g_a_to_b_kcal_per_mol": 5.4}
{"tautomer_a": "O=CC1CCCC1C(F)(F)F", "tautomer_b": "OC=C1CCCC1C(F)(F)F", "delta_h_a_to_b_kcal_per_mol": 8.1, "delta_g_a_to_b_kcal_per_mol": 8.2}
{"tautomer_a": "O=CC1CCCC1C1CC1", "tautomer_b": "OC=C1CCCC1C1CC1", "delta_h_a_to_b_kcal_per_mol": 6.9, "delta_g_a_to_b_kcal_per_mol": 7.0}
{"tautomer_a": "O=CC1CCCC1CO", "tautomer_b": "OC=C1CCCC1CO", "delta_h_a_to_b_kcal_per_mol": 7.5, "delta_g_a_to_b_kcal_per_mol": 7.5}
{"tautomer_a": "O=CC1CCCC1Cc1ccccc1", "tautomer_b": "OC=C1CCCC1Cc1ccccc1", "delta_h_a_to_b_kcal_per_mol": 6.7, "delta_g_a_to_b_kcal_per_mol": 7.3}
{"tautomer_a": "O=CC1CCCC1Cl", "tautomer_b": "OC=C1CCCC1Cl", "delta_h_a_to_b_kcal_per_mol": 6.0, "delta_g_a_to_b_kcal_per_mol": 6.5}
{"tautomer_a": "O=CC1CCCC1c1ccccc1", "tautomer_b": "OC=C1CCCC1c1ccccc1", "delta_h_a_to_b_kcal_per_mol": 5.5, "delta_g_a_to_b_kcal_per_mol": 5.7}
{"tautomer_a": "O=[N+]([O-])C1CCCC1C(F)(F)F", "tautomer_b": "[O-][N+](O)=C1CCCC1C(F)(F)F", "delta_h_a_to_b_kcal_per_mol": 11.7, "delta_g_a_to_b_kcal_per_mol": 11.6}
{"tautomer_a": "O=[N+]([O-])C1CCCC1S", "tautomer_b": "[O-][N+](O)=C1CCCC1S", "delta_h_a_to_b_kcal_per_mol": 8.0, "delta_g_a_to_b_kcal_per_mol": 8.2}
{"tautomer_a": "O=[N+]([O-])C1CCCC1[N+](=O)[O-]", "tautomer_b": "[O-][N+](O)=C1CCCC1=[N+]([O-])O", "delta_h_a_to_b_kcal_per_mol": 17.0, "delta_g_a_to_b_kcal_per_mol": 17.6}
{"tautomer_a": "O=[N+]([O-])C1CCCC1[N+](=O)[O-]", "tautomer_b": "O=[N+]([O-])C1CCCC1=[N+]([O-])O", "delta_h_a_to_b_kcal_per_mol": 9.1, "delta_g_a_to_b_kcal_per_mol": 8.9}